## Conformers (computed, gas phase, atoms numbered as in the SMILES, hydrogens last, ±0.4 kJ/mol)

### CCOc1c(C)nc(C=O)c(C(=O)n2ncnn2)c1O

conformer: shape | energy above the lowest (kJ/mol)
1: C1-C2-O3-C4 178°; C2-O3-C4-C5 -110°; N7-C8-C9-O10 156°; C8-C11-C12-O13 149°; C11-C12-N14-N15 163°; hydrogen bond O20-H···O13 1.84 Å | 0.0
2: C1-C2-O3-C4 73°; C2-O3-C4-C5 -120°; N7-C8-C9-O10 -157°; C8-C11-C12-O13 -145°; C11-C12-N14-N15 -165°; hydrogen bond O20-H···O13 1.84 Å | 0.8
3: C1-C2-O3-C4 -179°; C2-O3-C4-C5 -79°; N7-C8-C9-O10 177°; C8-C11-C12-O13 -96°; C11-C12-N14-N15 -179° | 1.3
4: C1-C2-O3-C4 -73°; C2-O3-C4-C5 -74°; N7-C8-C9-O10 -179°; C8-C11-C12-O13 100°; C11-C12-N14-N15 179° | 2.2
5: C1-C2-O3-C4 180°; C2-O3-C4-C5 111°; N7-C8-C9-O10 -157°; C8-C11-C12-O13 -147°; C11-C12-N14-N15 15°; hydrogen bond O20-H···O13 1.84 Å | 2.7

### CCc1cccc(C(=O)NCC(C)C)c1

1: C1-C2-C3-C4 -87°; C6-C7-C8-O9 158°; C7-C8-N10-C11 -176°; C8-N10-C11-C12 80°; N10-C11-C12-C13 -175° | 0.0
2: C1-C2-C3-C4 94°; C6-C7-C8-O9 155°; C7-C8-N10-C11 -175°; C8-N10-C11-C12 77°; N10-C11-C12-C13 -176° | 0.1
3: C1-C2-C3-C4 -95°; C6-C7-C8-O9 -25°; C7-C8-N10-C11 -176°; C8-N10-C11-C12 77°; N10-C11-C12-C13 -175° | 1.0
4: C1-C2-C3-C4 86°; C6-C7-C8-O9 -26°; C7-C8-N10-C11 -177°; C8-N10-C11-C12 99°; N10-C11-C12-C13 -61° | 1.6
5: C1-C2-C3-C4 -89°; C6-C7-C8-O9 -152°; C7-C8-N10-C11 179°; C8-N10-C11-C12 -98°; N10-C11-C12-C13 63° | 1.9

### C=C[C@H]1[C@H](C#CC(=O)OC)O[C@H](O)[C@]1(NN)[P@@](C)CCl

1: C1-C2-C3-C4 6°; C6-C7-O9-C10 -180°; O11-C12-O13-H30 45°; C12-C14-N15-N16 -78°; C14-N15-N16-H32 149° | 0.0
2: C1-C2-C3-C4 9°; C6-C7-O9-C10 -180°; O11-C12-O13-H30 49°; C12-C14-N15-N16 167°; C14-N15-N16-H32 -40° | 11.5
3: C1-C2-C3-C4 117°; C6-C7-O9-C10 -180°; O11-C12-O13-H30 49°; C12-C14-N15-N16 74°; C14-N15-N16-H32 119° | 12.6
4: C1-C2-C3-C4 125°; C6-C7-O9-C10 180°; O11-C12-O13-H30 52°; C12-C14-N15-N16 65°; C14-N15-N16-H32 -167°; hydrogen bond N16-H···O11 2.11 Å | 14.7
5: C1-C2-C3-C4 105°; C6-C7-O9-C10 -180°; O11-C12-O13-H30 47°; C12-C14-N15-N16 46°; C14-N15-N16-H32 -28°; hydrogen bond N16-H···O11 2.14 Å | 15.5

### C=C[C@H]1[C@H](C#CC(=O)OC)O[C@H](O)[C@@]1(NN)[P@](C)CCl

1: C1-C2-C3-C4 109°; C6-C7-O9-C10 180°; O11-C12-O13-H30 60°; C12-C14-N15-N16 -162°; C14-N15-N16-H32 34°; hydrogen bond N15-H···O13 2.12 Å | 0.0
2: C1-C2-C3-C4 132°; C6-C7-O9-C10 180°; O11-C12-O13-H30 -131°; C12-C14-N15-N16 65°; C14-N15-N16-H32 -145° | 1.7
3: C1-C2-C3-C4 5°; C6-C7-O9-C10 -180°; O11-C12-O13-H30 54°; C12-C14-N15-N16 -156°; C14-N15-N16-H32 -152°; hydrogen bond N15-H···O13 2.06 Å | 4.4
4: C1-C2-C3-C4 9°; C6-C7-O9-C10 -180°; O11-C12-O13-H30 56°; C12-C14-N15-N16 -159°; C14-N15-N16-H32 -74°; hydrogen bond N15-H···O13 2.07 Å | 10.0
5: C1-C2-C3-C4 10°; C6-C7-O9-C10 -180°; O11-C12-O13-H30 51°; C12-C14-N15-N16 -160°; C14-N15-N16-H32 -79°; hydrogen bond N15-H···O13 2.08 Å | 11.9

### O=C(O)CCC(=O)Cc1ccc(Cl)cc1

1: O1-C2-O3-H16 1°; O1-C2-C4-C5 -3°; C2-C4-C5-C6 -66°; C4-C5-C6-O7 -31°; C5-C6-C8-C9 51° | 0.0
2: O1-C2-O3-H16 1°; O1-C2-C4-C5 -2°; C2-C4-C5-C6 -66°; C4-C5-C6-O7 -30°; C5-C6-C8-C9 56° | 0.0
3: O1-C2-O3-H16 -1°; O1-C2-C4-C5 1°; C2-C4-C5-C6 64°; C4-C5-C6-O7 32°; C5-C6-C8-C9 -172° | 1.8
4: O1-C2-O3-H16 0°; O1-C2-C4-C5 -3°; C2-C4-C5-C6 176°; C4-C5-C6-O7 -7°; C5-C6-C8-C9 -81° | 4.2

### CC(C)c1nnc(N(C(=O)c2nnon2)[C@H](C=O)NP(C)C)[nH]1

1: C1-C2-C4-N5 -10°; N6-C7-N8-C9 -175°; C7-N8-C9-O10 0°; N8-C9-C11-N12 -139°; C7-N8-C16-C17 63°; hydrogen bond N19-H···N6 2.26 Å; hydrogen bond N23-H···O10 2.02 Å | 0.0
2: C1-C2-C4-N5 1°; N6-C7-N8-C9 -176°; C7-N8-C9-O10 1°; N8-C9-C11-N12 -141°; C7-N8-C16-C17 64°; hydrogen bond N19-H···N6 2.24 Å; hydrogen bond N23-H···O10 2.01 Å | 0.0
3: C1-C2-C4-N5 5°; N6-C7-N8-C9 177°; C7-N8-C9-O10 -2°; N8-C9-C11-N12 126°; C7-N8-C16-C17 -108°; hydrogen bond N19-H···O18 2.21 Å; hydrogen bond N23-H···O10 2.00 Å | 7.3
4: C1-C2-C4-N5 127°; N6-C7-N8-C9 -178°; C7-N8-C9-O10 -2°; N8-C9-C11-N12 151°; C7-N8-C16-C17 61°; hydrogen bond N19-H···N6 2.25 Å; hydrogen bond N23-H···O10 2.00 Å | 13.5
5: C1-C2-C4-N5 4°; N6-C7-N8-C9 -172°; C7-N8-C9-O10 -7°; N8-C9-C11-N12 -49°; C7-N8-C16-C17 -91°; hydrogen bond N19-H···O18 2.20 Å; hydrogen bond N23-H···O10 2.01 Å | 14.4